## Acidities of N#CCC(=O)OCBr, calculated (gas phase, 298.15 K, ±0.5 kcal/mol)

| ion formed | atom | deprotonation enthalpy (kcal/mol) |
| --- | --- | --- |
| N#C[CH-]C(=O)OCBr | C | 329.4 |